**Vibrations (computed, isolated molecules, harmonic)**

OOC/C=C/Cl, C3H5ClO2

Frequencies (harmonic, cm-1): 67, 140, 178, 228, 263, 383, 411, 555, 799, 839, 854, 961, 991, 1048, 1116, 1250, 1297, 1319, 1372, 1381, 1480, 1677, 3054, 3112, 3185, 3211, 3772
Zero-point energy: 50.0 kcal/mol
Entropy at 298.15 K (vibrations below 60 cm^-1 counted as 60): 352.9 J/(mol K)
Rotational constants (GHz): 7.987, 1.146, 1.058

OOC/C=C/F, C3H5FO2

Frequencies (harmonic, cm-1): 78, 152, 204, 238, 299, 397, 489, 595, 833, 858, 946, 971, 1030, 1130, 1172, 1270, 1295, 1352, 1373, 1388, 1483, 1727, 3056, 3114, 3195, 3213, 3770
Zero-point energy: 50.9 kcal/mol
Entropy at 298.15 K (vibrations below 60 cm^-1 counted as 60): 340.8 J/(mol K)
Rotational constants (GHz): 8.448, 1.749, 1.557

OOC/C=C/c1ccc(Cl)cc1, C9H9ClO2

Frequencies (harmonic, cm-1): 25, 46, 62, 108, 156, 184, 221, 274, 293, 334, 380, 413, 423, 476, 495, 582, 642, 694, 721, 816, 837, 841, 852, 874, 964, 982, 988, 996, 1033, 1041, 1115, 1123, 1130, 1199, 1231, 1270, 1301, 1320, 1328, 1354, 1374, 1385, 1437, 1479, 1532, 1614, 1643, 1705, 3047, 3104, 3142, 3158, 3182, 3193, 3213, 3214, 3762
Zero-point energy: 100.5 kcal/mol
Entropy at 298.15 K (vibrations below 60 cm^-1 counted as 60): 454.6 J/(mol K)
Rotational constants (GHz): 2.932, 0.263, 0.256